**Acidities of CC#CC=CN(C)CNC(C)=O, computed (gas phase, 298.15 K, ±0.5 kcal/mol)**

| ion formed | atom | deprotonation enthalpy (kcal/mol) |
| --- | --- | --- |
| CC#CC=CN(C)C[N-]C(C)=O | N | 351.9 |
| [CH2-]C(=O)NCN(C)C=CC#CC | C | 368.7 |